Calculated conformers of FC(F)(F)COCC(F)(F)F (isolated molecules, atoms numbered as in the SMILES, hydrogens last, ±0.1 kcal/mol):

conformer: shape | energy above the lowest (kcal/mol)
1: F1-C2-C5-O6 -59°; C2-C5-O6-C7 -91°; C5-O6-C7-C8 -93°; O6-C7-C8-F9 61° | 0.00
2: F1-C2-C5-O6 59°; C2-C5-O6-C7 154°; C5-O6-C7-C8 78°; O6-C7-C8-F9 56° | 0.60
3: F1-C2-C5-O6 -61°; C2-C5-O6-C7 179°; C5-O6-C7-C8 -180°; O6-C7-C8-F9 -61° | 1.21